Calculated isomers of C11H15F2N3O5S (gas phase, 298.15 K, ±0.04 eV):

isomer: enthalpy above the lowest of these (eV)
- CS(=O)(=O)/C=C/C(F)(F)c1cncc(COC[C@H](O)NO)n1: 0.000
- C[C@]1(OC(=O)c2cc(CCO)sn2)CON(C(F)F)[C@H]1NO: 0.060
- C[C@]1(COc2onnc2NOC(=O)OCC(F)F)CCSC1: 0.231